# Calculated electron affinities of radicals (gas phase, 298.15 K, ±0.02 eV)

radical: anion; electron affinity (eV)
- [NH]CC(=O)NCC1CC1: [NH-]CC(=O)NCC1CC1; 1.487
- N[CH]C(=O)NCC1CC1: N[CH-]C(=O)NCC1CC1; 0.872
- NCC(=O)[N]CC1CC1: NCC(=O)[N-]CC1CC1; 2.879
- N[CH]C(=O)NCC1CCC1: N[CH-]C(=O)NCC1CCC1; 1.053
- NCC(=O)[N]CC1CCC1: NCC(=O)[N-]CC1CCC1; 2.822
- N[CH]C(=O)NCCCO: N[CH-]C(=O)NCCCO; 1.419
- NCC(=O)[N]CCCO: NCC(=O)[N-]CCCO; 3.229
- N[CH]C(=O)NCCCl: N[CH-]C(=O)NCCCl; 1.095
- NCC(=O)[N]CCCl: NCC(=O)[N-]CCCl; 3.184
- N[CH]C(=O)NCOC(F)(F)F: N[CH-]C(=O)NCOC(F)(F)F; 1.544
- NCC(=O)[N]COC(F)(F)F: NCC(=O)[N-]COC(F)(F)F; 3.484